Conformers, calculated (isolated molecules, atoms numbered as in the SMILES, hydrogens last, from a machine-learned potential, ±0.4 kJ/mol)

**FC(F)(F)Oc1cccc(C#Cc2ccc3ccccc3c2)c1**

conformer	shape	relative energy (kJ/mol)
1	F1-C2-O5-C6 62°; C2-O5-C6-C7 -91°	0.00
2	F1-C2-O5-C6 177°; C2-O5-C6-C7 7°	1.88
3	F1-C2-O5-C6 61°; C2-O5-C6-C7 180°	2.21
4	F1-C2-O5-C6 -60°; C2-O5-C6-C7 -2°	3.03

**c1cnc2c(n1)CCSC2**

conformer	shape	relative energy (kJ/mol)
1	differs in other angles	0.00
2	differs in other angles	5.55

**CSC(=O)CCC#N**

conformer	shape	relative energy (kJ/mol)
1	C1-S2-C3-O4 0°; S2-C3-C5-C6 179°; C3-C5-C6-C7 179°	0.00
2	C1-S2-C3-O4 -2°; S2-C3-C5-C6 158°; C3-C5-C6-C7 177°	0.13
3	C1-S2-C3-O4 -1°; S2-C3-C5-C6 149°; C3-C5-C6-C7 -68°	1.51
4	C1-S2-C3-O4 -1°; S2-C3-C5-C6 141°; C3-C5-C6-C7 -70°	1.67

**NS(=O)(=O)[C@H](O[C@H]1CCS1)[C@]12CCC[C@H]1CN(CO)C2**

conformer	shape	relative energy (kJ/mol)
1	H21-N1-S2-O3 -27°; N1-S2-C5-O6 69°; S2-C5-O6-C7 80°; C5-O6-C7-C8 144°; S2-C5-C11-C12 -165°; hydrogen bond N1-H···N17 2.19 Å	0.00
2	H21-N1-S2-O3 27°; N1-S2-C5-O6 45°; S2-C5-O6-C7 75°; C5-O6-C7-C8 156°; S2-C5-C11-C12 -64°	8.51
3	H21-N1-S2-O3 175°; N1-S2-C5-O6 -53°; S2-C5-O6-C7 119°; C5-O6-C7-C8 161°; S2-C5-C11-C12 -175°	11.06
4	H21-N1-S2-O3 -100°; N1-S2-C5-O6 40°; S2-C5-O6-C7 82°; C5-O6-C7-C8 159°; S2-C5-C11-C12 57°	12.76
5	H21-N1-S2-O3 -16°; N1-S2-C5-O6 -53°; S2-C5-O6-C7 109°; C5-O6-C7-C8 150°; S2-C5-C11-C12 -178°	13.69